**Conformers of CO[C@@H]1CC[C@@H]2NC[C@@]3(OC)N[C@H]3[C@H]21, calculated (gas phase, atoms numbered as in the SMILES, hydrogens last, from a machine-learned potential, ±0.004 eV)**

| conformer | shape | ΔE (eV) |
| --- | --- | --- |
| 1 | C1-O2-C3-C4 -73°; C8-C9-O10-C11 -78° | 0.000 |
| 2 | C1-O2-C3-C4 -74°; C8-C9-O10-C11 63° | 0.037 |
| 3 | C1-O2-C3-C4 -163°; C8-C9-O10-C11 64° | 0.045 |
| 4 | C1-O2-C3-C4 -172°; C8-C9-O10-C11 -76° | 0.046 |
| 5 | C1-O2-C3-C4 -74°; C8-C9-O10-C11 73° | 0.052 |